Distorted molecules: calculated positions (Å) and forces (kcal/mol/Å, ±0.2); atoms in the order of the SMILES, hydrogens last

# CC(=O)NNC(=O)Nc1ccc(C)cc1

Energy above the relaxed shape: 192.5 kcal/mol

atom  x (Å)   y (Å)   z (Å)   Fx (kcal/mol/Å)  Fy (kcal/mol/Å)  Fz (kcal/mol/Å)
C1    3.957   3.013   0.118   -86.0            -20.4            280.9
C2    3.511   1.514   0.779   -62.4            150.5            -15.6
O3    3.892   0.528   0.359   72.5             -134.6           -48.0
N4    2.397   1.545   1.591   -24.0            11.2             28.5
N5    1.974   0.365   2.323   190.5            88.5             47.0
C6    1.233   -0.436  1.701   -254.8           -200.8           -78.7
O7    0.941   -1.614  2.068   62.4             49.9             -4.8
N8    0.198   0.086   0.798   147.3            21.4             104.3
C9    -0.780  -0.364  0.107   -104.2           -129.6           -23.1
C10   -1.172  -1.846  0.270   -81.8            261.6            -212.2
C11   -2.229  -2.136  -0.529  -43.8            -96.4            20.6
C12   -2.922  -1.394  -1.490  24.5             1.2              34.6
C13   -4.174  -1.973  -2.049  41.6             74.5             -125.8
C14   -2.436  -0.111  -1.616  131.5            -243.6           247.7
C15   -1.606  0.466   -0.685  65.0             -48.0            -2.7
H16   4.797   3.121   0.726   48.4             15.4             -1.4
H17   3.999   2.911   -0.795  16.0             -17.5            -205.7
H18   3.229   3.773   0.569   18.3             -20.6            -30.0
H19   2.292   2.381   2.132   -6.0             3.7              7.9
H20   2.889   -0.188  2.532   -47.5            24.9             5.1
H21   0.561   0.931   0.623   10.7             100.0            -37.1
H22   -0.869  -2.354  0.942   96.0             -149.8           187.9
H23   -2.670  -3.175  -0.276  13.7             33.9             -16.5
H24   -3.953  -2.952  -2.331  -14.7            -44.7            6.9
H25   -5.065  -1.663  -1.593  -26.3            -6.5             20.1
H26   -4.268  -1.479  -3.255  0.8              -25.1            74.8
H27   -2.833  0.411   -2.137  -193.6           260.9            -268.3
H28   -1.179  1.374   -0.982  6.0              40.3             3.5

# NC[C@@H](O)/C=C\C(=O)C1CCC1

Energy above the relaxed shape: 40.3 kcal/mol

atom  x (Å)   y (Å)   z (Å)   Fx (kcal/mol/Å)  Fy (kcal/mol/Å)  Fz (kcal/mol/Å)
N1    -1.124  0.222   -3.783  73.6             33.6             -199.4
C2    -0.124  -0.232  -2.941  7.4              -19.3            71.8
C3    -1.024  -1.095  -2.058  11.8             -20.7            27.2
O4    -1.674  -2.068  -2.856  3.5              -4.3             3.9
C5    -0.231  -1.819  -1.023  -3.2             -3.8             1.4
C6    0.166   -1.353  0.169   0.3              0.5              1.4
C7    -0.168  -0.014  0.705   0.2              -1.7             0.0
O8    -0.622  0.880   0.012   -0.2             1.1              -0.5
C9    0.133   0.191   2.163   -0.1             0.5              0.2
C10   1.634   0.424   2.514   -0.7             0.4              0.1
C11   1.167   1.477   3.544   0.2              0.1              -0.3
C12   -0.184  1.553   2.800   0.3              -0.1             0.0
H13   -1.480  1.114   -3.672  -21.3            47.4             35.6
H14   -0.386  0.648   -4.780  -68.7            -39.5            66.7
H15   0.631   -0.875  -3.394  -6.3             3.0              -8.3
H16   0.371   0.518   -2.324  1.5              1.2              -0.5
H17   -1.756  -0.438  -1.578  1.9              0.8              -1.1
H18   -1.900  -1.601  -3.671  -1.7             1.3              1.6
H19   0.034   -2.833  -1.303  0.6              0.0              0.4
H20   0.729   -2.005  0.826   0.5              0.2              -0.2
H21   -0.262  -0.643  2.747   0.0              0.0              -0.1
H22   2.210   -0.426  2.869   0.2              -0.4             0.1
H23   2.152   0.890   1.677   0.3              0.1              -0.2
H24   1.753   2.389   3.626   0.1              0.0              0.0
H25   1.055   1.035   4.532   -0.1             -0.1             0.2
H26   -1.091  1.633   3.393   0.0              0.0              -0.1
H27   -0.185  2.326   2.033   -0.1             -0.1             0.1

# C=C/C=C(\C=O)C(=O)[N+](=O)[O-]

Energy above the relaxed shape: 20.8 kcal/mol

atom  x (Å)   y (Å)   z (Å)   Fx (kcal/mol/Å)  Fy (kcal/mol/Å)  Fz (kcal/mol/Å)
C1    2.225   -1.854  0.088   89.2             35.7             -107.4
C2    1.144   -1.398  0.567   -127.7           36.5             46.7
C3    0.401   -0.270  -0.067  12.1             -2.9             -9.7
C4    -0.829  0.238   0.294   77.8             3.9              -37.0
C5    -1.565  -0.180  1.447   -84.2            83.2             -42.5
O6    -1.406  -1.058  2.175   51.1             -112.4           78.2
C7    -1.327  1.417   -0.419  -50.2            8.3              4.3
O8    -2.386  1.969   -0.194  40.5             -10.1            -13.4
N9    -0.462  1.937   -1.584  -5.4             -5.1             -1.6
O10   0.368   2.781   -1.265  -7.7             -9.4             -10.6
O11   -0.694  1.467   -2.702  8.1              12.9             24.8
H12   2.733   -2.665  0.476   22.4             -33.3            14.2
H13   2.655   -1.296  -0.846  -11.0            -30.7            41.5
H14   0.650   -1.930  1.396   5.0              14.6             -7.9
H15   0.930   0.176   -0.966  -15.0            -12.8            27.0
H16   -2.500  0.358   1.602   -5.1             21.5             -6.8

# C#CC[C@@H](O)CNC(C)=O

Energy above the relaxed shape: 10.9 kcal/mol

atom  x (Å)   y (Å)   z (Å)   Fx (kcal/mol/Å)  Fy (kcal/mol/Å)  Fz (kcal/mol/Å)
C1    3.507   0.035   -1.838  -58.7            12.5             13.1
C2    2.333   0.263   -1.556  92.9             -18.1            -17.6
C3    1.001   0.372   -1.132  -67.6            11.2             -9.2
C4    0.294   -0.972  -1.041  32.7             -44.8            -6.8
O5    1.042   -1.843  -0.127  -106.6           10.7             15.9
C6    -1.122  -0.948  -0.504  -6.8             31.9             -31.9
N7    -1.220  -0.421  0.817   -14.7            35.4             -9.8
C8    -1.585  0.899   1.009   16.4             -37.1            46.8
C9    -1.599  1.344   2.452   24.7             -36.8            12.3
O10   -1.888  1.646   0.135   -12.9            26.9             -44.4
H11   4.513   -0.089  -2.104  12.1             -1.7             -3.9
H12   0.897   0.842   -0.169  4.4              8.9              8.3
H13   0.417   0.974   -1.862  6.9              -2.4             10.6
H14   0.326   -1.476  -2.052  -6.7             13.7             20.0
H15   1.913   -1.842  -0.349  87.7             3.5              -26.5
H16   -1.530  -1.932  -0.523  -4.2             -18.4            -2.4
H17   -1.748  -0.291  -1.187  15.5             -17.2            20.2
H18   -0.818  -0.917  1.568   7.8              -10.5            13.7
H19   -1.000  2.225   2.565   6.4              10.6             -1.1
H20   -1.176  0.544   3.126   -13.3            19.8             -12.6
H21   -2.600  1.578   2.736   -16.2            2.0              5.5

# S/C=C\C=N\Cl

Energy above the relaxed shape: 11.7 kcal/mol

atom  x (Å)   y (Å)   z (Å)   Fx (kcal/mol/Å)  Fy (kcal/mol/Å)  Fz (kcal/mol/Å)
S1    -1.491  -1.660  0.749   -31.5            3.6              -13.9
C2    -1.504  -0.265  -0.256  -16.6            67.3             -15.6
C3    -0.532  0.693   -0.606  -23.4            -46.1            30.7
C4    0.844   0.647   -0.180  73.7             -28.7            -3.8
N5    1.417   -0.367  0.473   -31.9            21.3             -7.7
Cl6   3.149   -0.260  0.805   -24.1            9.2              -11.1
H7    -0.229  -1.620  0.981   43.4             -1.5             9.3
H8    -2.569  0.060   -0.502  34.6             -17.8            1.3
H9    -0.817  1.583   -1.156  -3.3             -7.0             0.8
H10   1.575   1.381   -0.590  -20.8            -0.3             10.0

# CC(C)(C)CN(C=O)CCCO

Energy above the relaxed shape: 127.9 kcal/mol

atom  x (Å)   y (Å)   z (Å)   Fx (kcal/mol/Å)  Fy (kcal/mol/Å)  Fz (kcal/mol/Å)
C1    -2.056  -1.432  0.456   136.7            224.7            -114.1
C2    -1.071  -0.548  1.435   -59.9            -180.5           41.4
C3    -0.167  -1.885  2.076   1.7              150.1            11.9
C4    -2.019  0.013   2.573   115.2            -87.1            45.8
C5    -0.166  0.340   0.772   -19.8            147.4            27.0
N6    0.656   0.006   -0.333  4.1              -13.8            26.2
C7    1.962   -0.315  -0.156  -118.6           31.6             216.6
O8    2.655   -0.753  -0.928  134.8            -58.3            -137.0
C9    0.203   0.178   -1.646  -122.4           -12.1            -38.4
C10   0.279   1.633   -2.094  85.7             -92.4            -106.0
C11   1.809   1.992   -2.192  -18.6            -6.6             -66.7
O12   2.582   1.142   -3.172  -20.8            -7.1             70.1
H13   -2.590  -2.034  0.893   -117.8           -149.8           107.6
H14   -1.388  -1.764  -0.291  13.4             -34.2            -13.7
H15   -2.694  -0.767  -0.205  5.2              -6.2             25.1
H16   0.554   -1.443  2.805   -19.9            -13.4            2.1
H17   0.431   -2.198  1.324   34.6             -32.9            -57.9
H18   -0.833  -2.561  2.416   -41.5            -51.5            31.6
H19   -2.677  -0.798  3.067   35.1             25.7             -18.2
H20   -2.623  0.644   2.127   -67.6            85.6             -39.4
H21   -1.237  0.451   3.283   -41.4            -3.2             -8.1
H22   0.486   0.897   1.664   -32.2            -28.2            -53.9
H23   -0.983  1.169   0.377   52.6             -26.3            17.0
H24   2.159   -0.325  1.105   0.3              7.9              -67.4
H25   -1.059  -0.086  -1.750  80.8             9.0              14.5
H26   0.652   -0.559  -2.315  6.4              10.8             0.7
H27   -0.047  1.546   -3.233  2.9              21.8             56.4
H28   -0.236  2.213   -1.444  -38.7            49.3             33.6
H29   2.334   2.094   -1.275  8.3              -2.2             20.0
H30   1.796   2.910   -2.727  8.4              26.2             1.2
H31   2.892   0.414   -2.568  -7.0             15.6             -28.1